Geometry (computed, gas phase, Å, at the energy minimum):

47
C15H30OSi
H -1.083 -0.466 2.935
C 0.134 3.045 -1.387
H -0.594 -1.569 0.785
H -2.745 1.176 2.081
H -0.643 3.706 -1.003
H 2.480 0.948 2.359
H -2.570 -0.054 -2.071
H 0.216 -2.419 -1.003
H -0.499 -0.606 -3.343
H -0.295 1.002 2.386
H -1.177 2.914 -3.635
H 3.161 -3.204 1.505
H 1.560 -3.620 0.902
C -1.552 2.142 -2.962
H 0.920 -1.000 4.250
H 0.850 2.865 -0.587
C -0.001 -0.693 1.070
H 0.657 3.585 -2.176
C -1.839 1.435 0.152
C -2.147 0.589 1.381
O 1.125 -0.559 -1.106
H 1.208 -2.074 -2.419
C 0.471 -1.649 -1.739
C 0.301 0.151 -0.176
H 3.754 -0.264 2.443
H 2.604 -2.548 -0.039
C -0.940 0.742 -0.883
Si 1.597 -1.328 1.867
C 2.868 0.044 1.886
C 1.221 -1.844 3.629
H -2.749 -0.283 1.113
H -1.295 -2.097 -2.862
H -1.343 2.344 0.501
H 0.420 -2.586 3.663
C 2.292 -2.813 0.971
C -1.691 -0.425 -1.544
H 0.339 1.261 -2.515
H -2.766 1.750 -0.333
H -2.428 2.550 -2.455
C -0.781 -1.213 -2.481
H 0.934 0.981 0.147
H -2.062 -1.101 -0.771
C -0.858 0.124 2.046
H 2.104 -2.294 4.085
H 3.180 0.297 0.871
C -0.461 1.758 -1.963
H -1.876 1.304 -3.575
SMILES: CC(C)[C@@]12CCCO[C@@H]1[C@@H]([Si](C)(C)C)CCC2

47
C15H30OSi
H -1.860 -0.420 1.849
H -0.725 4.943 0.694
H -2.799 3.317 -0.952
C -0.095 -2.355 -2.178
C 1.851 -1.394 0.068
H 0.947 -2.383 -2.497
H 0.019 1.030 1.409
C -0.670 -0.992 -2.499
H -2.217 -2.067 1.330
H 1.394 3.521 -1.676
C -0.090 -1.705 1.676
Si -0.497 2.679 -0.305
H 2.303 -2.311 0.450
C 0.319 -1.478 0.192
H -0.338 -3.867 1.732
H 2.220 1.974 0.777
H 2.328 -0.238 1.839
C 1.821 1.112 0.237
H 2.108 -1.340 -0.992
H -0.516 -0.722 -3.543
C -0.279 -0.155 -0.332
H 0.135 -3.146 3.263
C -2.315 2.390 -0.639
H 0.468 -0.985 2.277
H 0.321 -3.551 -0.434
H -0.626 -3.124 -2.742
C -0.210 -2.630 -0.681
H -2.456 1.655 -1.434
H 0.732 4.147 1.279
H 0.302 2.521 -2.636
H 1.328 -3.347 1.987
H 3.533 -0.155 0.574
C -1.573 -1.463 1.970
H 2.095 1.241 -0.813
C 2.456 -0.173 0.756
H -0.841 3.698 1.938
H -1.750 -0.980 -2.294
H -2.836 2.031 0.251
H -1.787 -1.743 3.002
C -0.317 3.986 1.025
H -0.139 4.188 -2.230
H -1.367 -0.189 -0.198
H -1.264 -2.801 -0.445
C 0.346 3.282 -1.859
O -0.035 0.011 -1.730
C 0.287 -3.097 2.185
C 0.289 1.087 0.347
SMILES: CC(C)[C@@]12CCCO[C@@H]1[C@H]([Si](C)(C)C)CCC2

47
C15H30OSi
H -3.442 1.214 -2.666
C -3.672 0.298 0.460
C 2.157 0.127 0.178
H -1.584 -0.636 -1.644
H 1.641 -1.159 2.735
C 1.351 -1.514 -1.539
H -1.347 2.293 1.588
C 1.718 1.223 1.149
H 2.475 -2.552 0.872
C 0.040 0.669 -1.980
H 0.707 -2.382 -1.703
H 1.616 0.865 2.171
H 0.767 1.664 0.866
H -0.470 1.165 -2.807
C -0.340 -0.808 0.062
H -3.310 -0.075 1.417
H 1.035 -2.793 2.936
C -3.092 1.991 -1.983
Si -2.335 1.251 -0.434
H -2.386 2.620 -2.525
H 3.592 -0.757 1.572
C 1.430 -2.244 0.879
C 0.979 -1.908 2.300
H 4.247 0.500 0.533
H -0.791 -1.808 -0.029
H 3.943 -1.105 -0.124
H 2.282 0.625 -0.783
H -4.006 -0.556 -0.133
H -0.714 -0.977 3.289
H 0.510 -0.865 -3.415
H 2.474 2.011 1.146
C -1.718 2.657 0.631
H -3.951 2.611 -1.721
O -0.667 -0.350 1.371
H -2.536 3.355 0.821
H -4.542 0.931 0.644
H -0.919 3.216 0.141
H 2.374 -1.858 -1.709
C -0.453 -1.388 2.315
H -1.144 -2.213 2.092
H 1.891 0.080 -2.924
C -0.992 0.057 -1.028
C 0.987 -0.403 -2.549
H 0.853 -3.101 0.516
C 1.178 -1.069 -0.082
H 0.605 1.445 -1.464
C 3.561 -0.347 0.562
SMILES: CC(C)[C@@]12CCCO[C@H]1[C@@H]([Si](C)(C)C)CCC2

50
C15H31N3O
H 0.778 3.196 0.090
C -0.437 0.337 -2.693
H 2.330 1.465 1.695
O 2.266 0.380 -3.378
H 2.347 1.530 4.188
H -3.675 -0.433 -2.277
H 1.746 -3.017 -1.390
C 0.289 0.769 1.504
C -0.114 2.585 -0.099
H 1.647 1.464 -1.315
C 1.222 -2.510 -0.579
H -0.077 1.343 -2.915
H 0.383 0.625 5.438
H 1.954 -1.958 0.012
H -0.431 2.756 -1.126
C 0.097 -1.623 -1.121
H -0.035 2.089 4.565
H -0.482 -0.189 -3.649
H 2.137 0.175 -4.306
H 0.799 -3.280 0.066
N -1.791 0.421 -2.166
C 0.630 -0.353 -1.820
C -0.853 0.302 3.695
H 2.487 -1.106 -2.161
C -2.645 -0.703 -2.517
H -1.365 1.878 2.332
C -0.854 -2.465 -1.984
C 1.566 0.977 3.663
H -1.752 0.566 -1.165
H -2.577 -2.001 -0.804
H -0.915 2.933 0.551
C 1.165 0.645 -0.776
N 0.110 1.161 0.101
N 1.709 -0.783 -2.727
H -1.795 0.380 4.240
H 0.580 -0.288 1.479
H -2.958 -2.808 -2.313
C 0.255 1.041 4.438
H -0.524 -2.451 -3.026
H 1.123 2.586 2.310
C 1.390 1.527 2.250
H 1.948 0.162 -0.183
H 1.899 -0.064 3.606
H -1.786 0.278 1.736
C -1.023 0.841 2.277
H -0.479 -1.259 -0.266
C -2.316 -2.043 -1.867
H -2.597 -0.811 -3.604
H -0.602 -0.762 3.647
H -0.776 -3.504 -1.656
SMILES: C[C@@H]1CCCNC[C@]1(CN(C)C1CCCCC1)NO